## Conformers of CC(C)C/C=C/C(=O)CC(C)C (calculated, gas phase, atoms numbered as in the SMILES, hydrogens last, ±0.1 kcal/mol)

conformer  shape                                                                                          relative energy (kcal/mol)
1          C1-C2-C4-C5 174°; C2-C4-C5-C6 122°; C5-C6-C7-O8 -1°; C6-C7-C9-C10 -172°; C7-C9-C10-C11 -168°   0.00
2          C1-C2-C4-C5 172°; C2-C4-C5-C6 120°; C5-C6-C7-O8 1°; C6-C7-C9-C10 172°; C7-C9-C10-C11 -70°      0.00
3          C1-C2-C4-C5 173°; C2-C4-C5-C6 119°; C5-C6-C7-O8 -179°; C6-C7-C9-C10 81°; C7-C9-C10-C11 -174°   0.12
4          C1-C2-C4-C5 -62°; C2-C4-C5-C6 -111°; C5-C6-C7-O8 -178°; C6-C7-C9-C10 171°; C7-C9-C10-C11 168°  0.27
5          C1-C2-C4-C5 -62°; C2-C4-C5-C6 117°; C5-C6-C7-O8 -178°; C6-C7-C9-C10 173°; C7-C9-C10-C11 -70°   0.52